Computed electron affinities of radicals (gas phase, 298.15 K, from a machine-learned potential, ±1.8 kJ/mol)

radical         anion            electron affinity (kJ/mol)
[CH2]C(=O)COOC  [CH2-]C(=O)COOC  189.7